# Proton affinities (computed, gas phase, 298.15 K, ±2 kJ/mol)

## CP(C)C1C(=O)OCC1C1CO1

ion formed,atom,proton affinity (kJ/mol)
C[PH+](C)C1C(=O)OCC1C1CO1,P,949
CP(C)C1C(=[OH+])OCC1C1CO1,O,861

## CP(C)C1C(=O)OCC1[Si](C)(C)C

ion formed,atom,proton affinity (kJ/mol)
C[PH+](C)C1C(=O)OCC1[Si](C)(C)C,P,955
CP(C)C1C(=[OH+])OCC1[Si](C)(C)C,O,877

## CP(C)C1COC(=O)C1[N+](=O)[O-]

ion formed,atom,proton affinity (kJ/mol)
C[PH+](C)C1COC(=O)C1[N+](=O)[O-],P,900
CP(C)C1COC(=[OH+])C1[N+](=O)[O-],O,813
CP(C)C1C[OH+]C(=O)C1[N+](=O)[O-],O,724

## CS(=O)(=O)C1C(=O)OCC1CF

ion formed,atom,proton affinity (kJ/mol)
CS(=O)(=O)C1C(=[OH+])OCC1CF,O,824
CS(=O)(=[OH+])C1C(=O)OCC1CF,O,820
CS(=O)(=O)C1C(=O)[OH+]CC1CF,O,741

## CS(=O)(=O)C1COC(=O)C1c1ccccc1

ion formed,atom,proton affinity (kJ/mol)
CS(=O)(=O)C1COC(=[OH+])C1c1ccccc1,O,834
CS(=O)(=[OH+])C1COC(=O)C1c1ccccc1,O,804

## CS(=O)C1C(=O)OCC1Br

ion formed,atom,proton affinity (kJ/mol)
CS(=[OH+])C1C(=O)OCC1Br,O,864